# Calculated tautomeric equilibria (isolated molecules, 298.15 K, ±0.3 to 0.7 kcal/mol)

| tautomer A | tautomer B | ΔH (A to B) (kcal/mol) | ΔG (A to B) (kcal/mol) | B at equilibrium (%) |
| --- | --- | --- | --- | --- |
| CC=C(O)CCC | CCC=C(O)CC | 0.4 | 0.8 | 21 |
| CC=C(O)CCC | CCCC(=O)CC | -11.1 | -10.8 | >99 |
| CC(=O)Nc1cscc1O | CC(O)=NC1=CSCC1=O | 9.8 | 9.9 | <1 |
| CC(=O)Nc1cscc1O | C=C(O)NC1=CSCC1=O | 24.5 | 24.1 | <1 |
| CC(=O)Nc1cscc1O | C=C(O)Nc1cscc1O | 25.8 | 26.2 | <1 |
| CC(=O)Nc1cscc1O | CC(O)=Nc1cscc1O | 11.2 | 11.3 | <1 |
| C=Cc1cc(N)nc(C(C)C)c1 | C=CC1=CC(=C(C)C)N=C(N)C1 | 18.0 | 17.4 | <1 |
| C=Cc1cc(N)nc(C(C)C)c1 | C=CC1=CC(=C(C)C)NC(=N)C1 | 21.8 | 21.0 | <1 |
| C=Cc1cc(N)nc(C(C)C)c1 | C=CC1=CC(=C(C)C)NC(N)=C1 | 25.1 | 24.3 | <1 |
| C=Cc1cc(N)nc(C(C)C)c1 | C=Cc1cc(C(C)C)[nH]c(=N)c1 | 13.0 | 13.1 | <1 |
| NC1NC(=O)C1CCl | NC1NC(O)=C1CCl | 28.7 | 28.5 | <1 |
| NC1NC(=O)C1CCl | NC1N=C(O)C1CCl | 15.7 | 15.8 | <1 |
| NCC(=O)C=C(O)c1ccc(Cl)cc1 | NC=C(O)CC(=O)c1ccc(Cl)cc1 | 8.6 | 8.9 | <1 |
| NCC(=O)C=C(O)c1ccc(Cl)cc1 | N=CC(O)C=C(O)c1ccc(Cl)cc1 | 17.1 | 17.8 | <1 |
| NCC(=O)C=C(O)c1ccc(Cl)cc1 | NC=C(O)C=C(O)c1ccc(Cl)cc1 | 12.0 | 12.4 | <1 |
| NCC(=O)C=C(O)c1ccc(Cl)cc1 | N=CC(O)CC(=O)c1ccc(Cl)cc1 | 9.6 | 10.1 | <1 |
| NC(=O)N1CCOC(C(=O)O)C1 | N=C(O)N1CCOC(=C(O)O)C1 | 39.0 | 37.7 | <1 |
| NC(=O)N1CCOC(C(=O)O)C1 | NC(=O)N1CCOC(=C(O)O)C1 | 22.8 | 23.3 | <1 |
| NC(=O)N1CCOC(C(=O)O)C1 | N=C(O)N1CCOC(C(=O)O)C1 | 15.5 | 15.0 | <1 |
| C=CC=C(C(=C)C)C(=O)C1CC1 | C=CC=C(C(=C)C)C(O)=C1CC1 | 20.9 | 20.6 | <1 |
| C=CC(C=O)c1ccco1 | C=CC(=CO)c1ccco1 | -2.0 | -0.7 | 77 |
| C[Si](C)(C)CC(=O)C=C(O)C(F)F | C[Si](C)(C)CC(O)=CC(=O)C(F)F | 0.3 | 0.3 | 40 |
| C[Si](C)(C)CC(=O)C=C(O)C(F)F | C[Si](C)(C)C=C(O)C=C(O)C(F)F | 16.4 | 16.3 | <1 |
| C[Si](C)(C)CC(=O)C=C(O)C(F)F | C[Si](C)(C)CC(=O)CC(O)=C(F)F | 16.7 | 16.6 | <1 |
| C[Si](C)(C)CC(=O)C=C(O)C(F)F | C[Si](C)(C)CC(=O)CC(=O)C(F)F | 3.7 | 3.0 | <1 |
| CC(=O)C1=CCCC1 | C=C(O)C1C=CCC1 | 15.2 | 15.9 | <1 |
| CC(=O)C1=CCCC1 | CC(=O)C1C=CCC1 | 3.6 | 3.5 | <1 |
| CC(=O)C1=CCCC1 | C=C(O)C1=CCCC1 | 10.9 | 11.7 | <1 |
| CC(=O)C1=CCCC1 | CC(O)=C1C=CCC1 | 9.0 | 9.0 | <1 |
| COc1ccc(CC(=O)CO)cc1 | COc1ccc(CC(O)C=O)cc1 | 3.6 | 4.0 | <1 |
| COc1ccc(CC(=O)CO)cc1 | COc1ccc(C=C(O)CO)cc1 | 8.7 | 9.0 | <1 |
| COc1ccc(CC(=O)CO)cc1 | COc1ccc(CC(O)=CO)cc1 | 8.9 | 9.0 | <1 |
| O=c1cc(-c2ccc(C(F)(F)F)cc2)cc[nH]1 | Oc1cc(-c2ccc(C(F)(F)F)cc2)ccn1 | -0.9 | -0.8 | 79 |